**Conformers (computed, gas phase, atoms numbered as in the SMILES, hydrogens last, ±0.4 kJ/mol)**

COc1ccc(COC(=N)CCC(=O)O)cc1

conformer: shape, energy above the lowest (kJ/mol)
- 1: C1-O2-C3-C4 -179°; C5-C6-C7-O8 -98°; C6-C7-O8-C9 83°; C7-O8-C9-N10 8°; O8-C9-C11-C12 82°, 0.00
- 2: C1-O2-C3-C4 -1°; C5-C6-C7-O8 88°; C6-C7-O8-C9 178°; C7-O8-C9-N10 0°; O8-C9-C11-C12 76°, 3.13
- 3: C1-O2-C3-C4 0°; C5-C6-C7-O8 58°; C6-C7-O8-C9 -169°; C7-O8-C9-N10 -6°; O8-C9-C11-C12 20°, 3.63
- 4: C1-O2-C3-C4 179°; C5-C6-C7-O8 -86°; C6-C7-O8-C9 -179°; C7-O8-C9-N10 0°; O8-C9-C11-C12 -58°, 3.92
- 5: C1-O2-C3-C4 -180°; C5-C6-C7-O8 82°; C6-C7-O8-C9 -179°; C7-O8-C9-N10 -2°; O8-C9-C11-C12 166°; hydrogen bond O15-H···N10 1.78 Å, 5.30

COc1ccc(COC(=N)CCF)cc1

- 1: C1-O2-C3-C4 180°; C5-C6-C7-O8 81°; C6-C7-O8-C9 86°; C7-O8-C9-N10 6°; O8-C9-C11-C12 73°, 0.00
- 2: C1-O2-C3-C4 178°; C5-C6-C7-O8 -99°; C6-C7-O8-C9 85°; C7-O8-C9-N10 7°; O8-C9-C11-C12 80°, 1.13
- 3: C1-O2-C3-C4 -180°; C5-C6-C7-O8 -85°; C6-C7-O8-C9 178°; C7-O8-C9-N10 1°; O8-C9-C11-C12 -64°, 2.23
- 4: C1-O2-C3-C4 -1°; C5-C6-C7-O8 78°; C6-C7-O8-C9 84°; C7-O8-C9-N10 4°; O8-C9-C11-C12 125°, 3.10
- 5: C1-O2-C3-C4 -180°; C5-C6-C7-O8 -95°; C6-C7-O8-C9 179°; C7-O8-C9-N10 -1°; O8-C9-C11-C12 122°, 4.26

COc1ccc(COC(=N)CCN)cc1

- 1: C1-O2-C3-C4 -179°; C5-C6-C7-O8 78°; C6-C7-O8-C9 86°; C7-O8-C9-N10 1°; O8-C9-C11-C12 155°; hydrogen bond N10-H···N13 2.19 Å, 0.00
- 2: C1-O2-C3-C4 0°; C5-C6-C7-O8 98°; C6-C7-O8-C9 178°; C7-O8-C9-N10 2°; O8-C9-C11-C12 -156°; hydrogen bond N10-H···N13 2.21 Å, 1.29
- 3: C1-O2-C3-C4 179°; C5-C6-C7-O8 70°; C6-C7-O8-C9 180°; C7-O8-C9-N10 2°; O8-C9-C11-C12 -157°; hydrogen bond N10-H···N13 2.21 Å, 1.38
- 4: C1-O2-C3-C4 180°; C5-C6-C7-O8 67°; C6-C7-O8-C9 175°; C7-O8-C9-N10 -1°; O8-C9-C11-C12 46°, 2.15
- 5: C1-O2-C3-C4 -179°; C5-C6-C7-O8 -53°; C6-C7-O8-C9 177°; C7-O8-C9-N10 4°; O8-C9-C11-C12 -157°, 4.44

COc1ccc(COC(=N)CCO)cc1

- 1: C1-O2-C3-C4 -180°; C5-C6-C7-O8 40°; C6-C7-O8-C9 73°; C7-O8-C9-N10 -3°; O8-C9-C11-C12 170°; hydrogen bond O13-H···N10 2.09 Å, 0.00
- 2: C1-O2-C3-C4 -179°; C5-C6-C7-O8 80°; C6-C7-O8-C9 86°; C7-O8-C9-N10 5°; O8-C9-C11-C12 58°, 1.38
- 3: C1-O2-C3-C4 1°; C5-C6-C7-O8 -80°; C6-C7-O8-C9 -86°; C7-O8-C9-N10 -4°; O8-C9-C11-C12 -58°, 1.42
- 4: C1-O2-C3-C4 -1°; C5-C6-C7-O8 82°; C6-C7-O8-C9 -178°; C7-O8-C9-N10 -2°; O8-C9-C11-C12 172°; hydrogen bond O13-H···N10 2.09 Å, 1.52
- 5: C1-O2-C3-C4 -178°; C5-C6-C7-O8 113°; C6-C7-O8-C9 -179°; C7-O8-C9-N10 0°; O8-C9-C11-C12 172°; hydrogen bond O13-H···N10 2.09 Å, 2.35

COc1ccc(COC(=N)CN)cc1

- 1: C1-O2-C3-C4 1°; C5-C6-C7-O8 -103°; C6-C7-O8-C9 -180°; C7-O8-C9-N10 1°; O8-C9-C11-N12 -170°; hydrogen bond N10-H···N12 2.28 Å, 0.00
- 2: C1-O2-C3-C4 -180°; C5-C6-C7-O8 -88°; C6-C7-O8-C9 -179°; C7-O8-C9-N10 1°; O8-C9-C11-N12 -169°; hydrogen bond N10-H···N12 2.28 Å, 0.10
- 3: C1-O2-C3-C4 -180°; C5-C6-C7-O8 99°; C6-C7-O8-C9 -85°; C7-O8-C9-N10 -5°; O8-C9-C11-N12 177°, 1.15
- 4: C1-O2-C3-C4 180°; C5-C6-C7-O8 154°; C6-C7-O8-C9 179°; C7-O8-C9-N10 2°; O8-C9-C11-N12 -170°; hydrogen bond N10-H···N12 2.28 Å, 2.03
- 5: C1-O2-C3-C4 179°; C5-C6-C7-O8 180°; C6-C7-O8-C9 -180°; C7-O8-C9-N10 -2°; O8-C9-C11-N12 170°; hydrogen bond N10-H···N12 2.28 Å, 2.47

CP(C)CC(=N)OCCC#N

- 1: C1-P2-C4-C5 43°; P2-C4-C5-N6 87°; C4-C5-O7-C8 175°; C5-O7-C8-C9 -178°; O7-C8-C9-C10 63°, 0.00
- 2: C1-P2-C4-C5 -57°; P2-C4-C5-N6 87°; C4-C5-O7-C8 175°; C5-O7-C8-C9 80°; O7-C8-C9-C10 175°, 2.16
- 3: C1-P2-C4-C5 -56°; P2-C4-C5-N6 87°; C4-C5-O7-C8 -178°; C5-O7-C8-C9 -81°; O7-C8-C9-C10 -175°, 2.48
- 4: C1-P2-C4-C5 -56°; P2-C4-C5-N6 88°; C4-C5-O7-C8 179°; C5-O7-C8-C9 -180°; O7-C8-C9-C10 -63°, 3.39
- 5: C1-P2-C4-C5 167°; P2-C4-C5-N6 75°; C4-C5-O7-C8 174°; C5-O7-C8-C9 -173°; O7-C8-C9-C10 63°, 3.76